# Acidities (computed, gas phase, 298.15 K, machine-learned potential, ±1.8 kJ/mol)

## C#CCBCC(C)=O

ion formed	atom	deprotonation enthalpy (kJ/mol)
C#CCB[CH-]C(C)=O	C	1404.5

## C=C(C)CBS

ion formed	atom	deprotonation enthalpy (kJ/mol)
C=C(C)CB[S-]	S	1415.8